## Computed effects of one substituent (isolated molecules, 298.15 K, machine-learned potential, ±0.5 kcal/mol)

### Bond dissociation enthalpy

substituent	molecule	product	bond dissociation enthalpy (kcal/mol)
H	C#CCCC=N	C#CC[CH]C=N + [H]	88.6
propynyl	C#CCCC(=N)C#CC	C#CC[CH]C(=N)C#CC + [H]	89.8
isopropyl	C#CCCC(=N)C(C)C	C#CC[CH]C(=N)C(C)C + [H]	90.3
cyclobutyl	C#CCCC(=N)C1CCC1	C#CC[CH]C(=N)C1CCC1 + [H]	91.2
amino	C#CCCC(=N)N	C#CC[CH]C(=N)N + [H]	93.1
acetamido	C#CCCC(=N)NC(C)=O	C#CC[CH]C(=N)NC(C)=O + [H]	93.2

### Deprotonation enthalpy

substituent	molecule	product	deprotonation enthalpy (kcal/mol)
carbamoyl	NC(=O)CNC(=O)OC[N+](=O)[O-]	NC(=O)CNC(=O)O[CH-][N+](=O)[O-]	336.7
carboxy	O=C(O)CNC(=O)OC[N+](=O)[O-]	O=C(O)CNC(=O)O[CH-][N+](=O)[O-]	338.8
trifluoromethyl	O=C(NCC(F)(F)F)OC[N+](=O)[O-]	O=C(NCC(F)(F)F)O[CH-][N+](=O)[O-]	341.2
chloro	O=C(NCCl)OC[N+](=O)[O-]	O=C(NCCl)O[CH-][N+](=O)[O-]	341.6
methylsulfonyl	CS(=O)(=O)CNC(=O)OC[N+](=O)[O-]	CS(=O)(=O)CNC(=O)O[CH-][N+](=O)[O-]	342.3
hydroxy	O=C(NCO)OC[N+](=O)[O-]	O=C(NCO)O[CH-][N+](=O)[O-]	343.8
tert-butyl	CC(C)(C)CNC(=O)OC[N+](=O)[O-]	CC(C)(C)CNC(=O)O[CH-][N+](=O)[O-]	346.0
H	CNC(=O)OC[N+](=O)[O-]	CNC(=O)O[CH-][N+](=O)[O-]	346.9
methyl	CCNC(=O)OC[N+](=O)[O-]	CCNC(=O)O[CH-][N+](=O)[O-]	347.1
acetoxy	CC(=O)OCNC(=O)OC[N+](=O)[O-]	CC(=O)OCNC(=O)O[CH-][N+](=O)[O-]	348.3
mercapto	O=C(NCS)OC[N+](=O)[O-]	O=C(NCS)O[CH-][N+](=O)[O-]	348.7
formyl	O=CCNC(=O)OC[N+](=O)[O-]	O=CCNC(=O)O[CH-][N+](=O)[O-]	349.5
aminomethyl	NCCNC(=O)OC[N+](=O)[O-]	NCCNC(=O)O[CH-][N+](=O)[O-]	349.6
methylthio	CSCNC(=O)OC[N+](=O)[O-]	CSCNC(=O)O[CH-][N+](=O)[O-]	349.8
amino	NCNC(=O)OC[N+](=O)[O-]	NCNC(=O)O[CH-][N+](=O)[O-]	349.8
benzyl	O=C(NCCc1ccccc1)OC[N+](=O)[O-]	O=C(NCCc1ccccc1)O[CH-][N+](=O)[O-]	350.5
phenyl	O=C(NCc1ccccc1)OC[N+](=O)[O-]	O=C(NCc1ccccc1)O[CH-][N+](=O)[O-]	350.8
vinyl	C=CCNC(=O)OC[N+](=O)[O-]	C=CCNC(=O)O[CH-][N+](=O)[O-]	352.7
isopropyl	CC(C)CNC(=O)OC[N+](=O)[O-]	CC(C)CNC(=O)O[CH-][N+](=O)[O-]	353.0
ethyl	CCCNC(=O)OC[N+](=O)[O-]	CCCNC(=O)O[CH-][N+](=O)[O-]	353.2

substituent	molecule	product	deprotonation enthalpy (kcal/mol)
nitro	N#CC(NC(=O)c1ccccc1)[N+](=O)[O-]	N#C[C-](NC(=O)c1ccccc1)[N+](=O)[O-]	321.4
formyl	N#CC(C=O)NC(=O)c1ccccc1	N#C[C-](C=O)NC(=O)c1ccccc1	323.6
cyano	N#CC(C#N)NC(=O)c1ccccc1	N#C[C-](C#N)NC(=O)c1ccccc1	327.8
acetyl	CC(=O)C(C#N)NC(=O)c1ccccc1	CC(=O)[C-](C#N)NC(=O)c1ccccc1	328.4
methylsulfonyl	CS(=O)(=O)C(C#N)NC(=O)c1ccccc1	CS(=O)(=O)[C-](C#N)NC(=O)c1ccccc1	331.0
trifluoromethyl	N#CC(NC(=O)c1ccccc1)C(F)(F)F	N#C[C-](NC(=O)c1ccccc1)C(F)(F)F	338.3
ethynyl	C#CC(C#N)NC(=O)c1ccccc1	C#C[C-](C#N)NC(=O)c1ccccc1	338.7
phenyl	N#CC(NC(=O)c1ccccc1)c1ccccc1	N#C[C-](NC(=O)c1ccccc1)c1ccccc1	340.9
vinyl	C=CC(C#N)NC(=O)c1ccccc1	C=C[C-](C#N)NC(=O)c1ccccc1	342.4
mercapto	N#CC(S)NC(=O)c1ccccc1	N#C[C-](S)NC(=O)c1ccccc1	345.9
acetamido	CC(=O)NC(C#N)NC(=O)c1ccccc1	CC(=O)N[C-](C#N)NC(=O)c1ccccc1	352.8
fluoro	N#CC(F)NC(=O)c1ccccc1	N#C[C-](F)NC(=O)c1ccccc1	357.3
aminomethyl	N#CC(CN)NC(=O)c1ccccc1	N#C[C-](CN)NC(=O)c1ccccc1	358.4
H	N#CCNC(=O)c1ccccc1	N#C[CH-]NC(=O)c1ccccc1	358.6
acetoxy	CC(=O)OC(C#N)NC(=O)c1ccccc1	CC(=O)O[C-](C#N)NC(=O)c1ccccc1	360.3
ethyl	CCC(C#N)NC(=O)c1ccccc1	CC[C-](C#N)NC(=O)c1ccccc1	360.7
isopropyl	CC(C)C(C#N)NC(=O)c1ccccc1	CC(C)[C-](C#N)NC(=O)c1ccccc1	360.9
methoxy	COC(C#N)NC(=O)c1ccccc1	CO[C-](C#N)NC(=O)c1ccccc1	361.3
hydroxy	N#CC(O)NC(=O)c1ccccc1	N#C[C-](O)NC(=O)c1ccccc1	363.1
amino	N#CC(N)NC(=O)c1ccccc1	N#C[C-](N)NC(=O)c1ccccc1	363.9